Geometry, calculated (gas phase, Å, at the energy minimum):

23
C10H7N3O3
H 1.155 4.989 -0.232
O -3.644 -2.080 0.951
C 0.478 1.441 -1.080
H -3.154 -3.751 -0.129
O 2.394 3.627 1.089
C 1.363 1.832 -0.081
C 2.035 0.840 0.636
C -1.633 -2.121 0.007
O 0.910 4.101 -0.522
C -0.500 -2.654 -0.739
C -2.803 -2.790 0.204
C 1.795 -0.482 0.329
H -0.048 2.184 -1.664
C 0.857 -0.769 -0.671
H -0.627 -3.677 -1.085
H 2.733 1.128 1.410
N 0.616 -2.104 -1.014
C -1.849 -0.906 0.732
C 1.626 3.251 0.240
N 0.215 0.165 -1.373
N -3.025 -0.872 1.292
H 2.299 -1.290 0.837
H -1.194 -0.063 0.865

Structure: O=C(O)c1ccc(/N=C\c2cnoc2)nc1

38
C12H22N2O2
C 2.362 1.082 0.721
H -1.300 -3.555 -0.168
H -1.751 -0.023 1.102
H -0.526 -1.259 1.263
H -1.273 -2.251 -3.192
N -1.444 -2.829 -0.857
C 1.059 1.802 1.070
C -0.209 0.090 -0.431
H -2.815 -2.020 0.432
H 1.773 -0.899 1.330
C -0.230 -2.688 -1.642
C 1.124 -0.623 -0.702
O -0.480 -1.895 -2.781
H 3.079 1.199 1.536
C 1.005 -2.134 -0.935
C 2.131 -0.394 0.427
H 0.352 0.349 2.543
H 1.533 -0.173 -1.612
H 3.076 -0.876 0.166
H -0.368 1.945 2.710
H -1.885 2.121 0.939
H 1.297 1.676 3.207
H -0.742 0.125 -1.384
N -1.496 3.276 -0.696
C 0.550 1.415 2.456
C -2.037 -1.648 -0.235
C -1.207 2.339 0.117
H 1.881 -2.453 -1.504
C 0.060 1.571 -0.079
H 0.017 -3.712 -1.945
H 2.802 1.556 -0.162
O -2.718 3.876 -0.343
C -1.112 -0.698 0.529
H -2.815 4.556 -1.013
H 0.525 2.003 -0.971
H 1.261 2.876 1.089
H 1.065 -2.655 0.025
H -2.543 -1.071 -1.012

Structure: C[C@H]1CC[C@H]2C[C@H](O)NCC[C@H]2[C@H]1/C=N/O

38
C12H22N2O2
C 1.634 0.300 -1.772
C 1.308 -1.532 -0.079
H 2.557 -0.188 -2.090
H 2.617 2.118 -1.148
H -2.115 -1.513 -1.318
N -2.119 1.765 1.747
C 0.660 -0.741 -1.220
H 1.197 0.769 -2.659
H -3.552 2.425 2.742
H 1.179 -1.033 0.881
H 2.440 0.929 0.126
C -0.646 -0.031 -0.818
C 1.933 1.374 -0.735
H 1.411 2.623 1.694
H 0.419 -1.443 -2.027
H -0.992 0.499 -1.715
H 1.158 -3.557 -0.774
C -0.383 1.062 0.240
C 0.804 -2.959 0.073
H -0.977 -3.460 -0.768
O -3.312 2.508 1.817
C -1.651 1.780 0.564
H -2.628 -0.402 -0.070
H -0.937 -1.611 1.493
C -1.442 -2.044 0.629
H 1.735 3.820 0.439
C -1.774 -0.986 -0.421
H -2.376 -2.465 1.003
H 0.226 2.591 -1.122
H 2.387 -1.592 -0.238
C 0.995 3.111 0.810
H -0.024 0.612 1.169
H 0.115 3.670 1.124
H -2.175 2.324 -0.223
O 1.395 -3.436 1.272
C 0.665 2.076 -0.257
H 0.896 -4.222 1.510
N -0.627 -3.143 0.124

Structure: C[C@H]1CC[C@H]2C[C@@H](O)NCC[C@H]2[C@@H]1/C=N/O